**Computed tautomers (isolated molecules, 298.15 K, ±0.3 to 0.7 kcal/mol)**

tautomer A	tautomer B	ΔH (A to B) (kcal/mol)	ΔG (A to B) (kcal/mol)
CN(C)N1CC(CN)CC1=O	CN(C)N1CC(CN)C=C1O	22.1	22.7
CSC1CC(C#N)C(=O)O1	CSC1CC(C#N)=C(O)O1	14.8	14.7
CC(=O)NC(=S)Cc1ccc(C#N)cc1	C=C(O)NC(S)=Cc1ccc(C#N)cc1	31.4	31.3
CC(=O)NC(=S)Cc1ccc(C#N)cc1	CC(=O)N=C(S)Cc1ccc(C#N)cc1	9.0	8.6
CC(=O)NC(=S)Cc1ccc(C#N)cc1	CC(O)=NC(S)=Cc1ccc(C#N)cc1	15.3	14.8
CC(=O)NC(=S)Cc1ccc(C#N)cc1	CC(O)=NC(=S)Cc1ccc(C#N)cc1	8.1	8.3
CP(C)CSC(=O)CCCO	CP(C)CSC(O)=CCCO	18.0	18.5
O=C(C1CC2CSCNC2C1)C1(S)CCCC1	OC(=C1CC2CSCNC2C1)C1(S)CCCC1	13.5	14.4
CC(=O)NC1CCCC(S(C)(=O)=O)O1	C=C(O)NC1CCCC(S(C)(=O)=O)O1	24.1	24.2
CC(=O)NC1CCCC(S(C)(=O)=O)O1	CC(O)=NC1CCCC(S(C)(=O)=O)O1	11.7	12.2
C=CC1CC(S(C)(=O)=O)CCC1=O	C=CC1CC(S(C)(=O)=O)CC=C1O	7.8	8.1
C=CC1CC(S(C)(=O)=O)CCC1=O	C=CC1=C(O)CCC(S(C)(=O)=O)C1	3.4	3.7
C=CC1CC(S(C)(=O)=O)CCC1=O	CC=C1CC(S(C)(=O)=O)CCC1=O	-3.9	-4.2
C=CC1CC(S(C)(=O)=O)CCC1=O	CC=C1CC(S(C)(=O)=O)CC=C1O	3.4	3.2
Oc1c[nH]c2cc(Br)ccc12	O=C1CNc2cc(Br)ccc21	-3.2	-2.8
Oc1c[nH]c2cc(Br)ccc12	OC1=c2ccc(Br)cc2=NC1	21.0	21.4
CSC1CC(F)CCC1=O	CSC1=C(O)CCC(F)C1	3.8	3.9
CSC1CC(F)CCC1=O	CSC1CC(F)CC=C1O	7.9	8.4
C=C(O)CC#N	CC(=O)CC#N	-10.4	-11.1
C=C(O)CC#N	CC(O)=CC#N	-7.7	-7.7
CC(=O)C1NC1Oc1ccccc1	CC(O)=C1NC1Oc1ccccc1	23.3	23.1
CC(=O)C1NC1Oc1ccccc1	C=C(O)C1NC1Oc1ccccc1	11.2	12.0
CP(C)C1C(=O)NC1S	CP(C)C1=C(O)NC1S	26.1	26.1
CP(C)C1C(=O)NC1S	CP(C)C1C(O)=NC1S	16.4	16.5